Bonds broken and formed (computed, isolated molecules, 298.15 K, bond dissociation enthalpies in kJ/mol, ±2 kJ/mol):

N#CCC1COOO1 + hydrogen chloride, Cl → N#CC(Cl)C1COOO1 + hydrogen, [H][H]; broken C-H in N#CCC1COOO1 395.6, Cl-H in hydrogen chloride, Cl 431.1; formed C-Cl in N#CC(Cl)C1COOO1 298.0, H-H in hydrogen, [H][H] 435.4; ΔH 826.7 - 733.4 = 93.3 kJ/mol